Enthalpies of homolysis of CC(N)C(=O)OCCc1ccccc1 (calculated, gas phase, 298.15 K, some bonds left out, from a machine-learned potential, ±0.6 kcal/mol)

bond: radicals formed | enthalpy of homolysis (kcal/mol)
- C-H: CC(N)C(=O)OCCc1cc[c]cc1 + [H] (hydrogen atom) | 112.9
- C-H: CC(N)C(=O)OCCc1c[c]ccc1 + [H] (hydrogen atom) | 112.6
- C-H: CC(N)C(=O)OCCc1[c]cccc1 + [H] (hydrogen atom) | 112.6
- C-C: [CH2]COC(=O)C(C)N + [c]1ccccc1 (phenyl radical) | 104.1
- C-H: [CH2]C(N)C(=O)OCCc1ccccc1 + [H] (hydrogen atom) | 102.4
- N-H: CC([NH])C(=O)OCCc1ccccc1 + [H] (hydrogen atom) | 101.2
- C-O: CC(N)[C]=O + [O]CCc1ccccc1 | 99.6
- C-H: CC(N)C(=O)O[CH]Cc1ccccc1 + [H] (hydrogen atom) | 98.2
- C-H: CC(N)C(=O)OC[CH]c1ccccc1 + [H] (hydrogen atom) | 89.3
- C-C: C[CH]N + O=[C]OCCc1ccccc1 | 86.4
- C-H: C[C](N)C(=O)OCCc1ccccc1 + [H] (hydrogen atom) | 79.5
- C-C: [CH2]OC(=O)C(C)N + [CH2]c1ccccc1 (benzyl radical) | 78.1
- C-C: [CH3] (methyl radical) + N[CH]C(=O)OCCc1ccccc1 | 71.2